## Calculated bonds broken and formed (gas phase, 298.15 K, bond dissociation enthalpies in kJ/mol, from a machine-learned potential, ±3 kJ/mol)

NC(=O)c1cccc(Cc2ccccc2)n1 + water (O) -> O=C(O)c1cccc(Cc2ccccc2)n1 + ammonia (N)
Broken: C-N in NC(=O)c1cccc(Cc2ccccc2)n1 438.5, O-H in water (O) 496.4
Formed: C-O in O=C(O)c1cccc(Cc2ccccc2)n1 472.4, N-H in ammonia (N) 448.6
ΔH = 934.9 - 921.0 = 13.9 kJ/mol

NC(=O)c1cccc(F)n1 + hydrogen chloride (Cl) -> NC(=O)Cl + 2-fluoropyridine (Fc1ccccn1)
Broken: C-C in NC(=O)c1cccc(F)n1 421.9, Cl-H in hydrogen chloride (Cl) 431.1
Formed: C-Cl in NC(=O)Cl 353.2, C-H in 2-fluoropyridine (Fc1ccccn1) 455.0
ΔH = 853.0 - 808.2 = 44.8 kJ/mol

NCc1cccc(-c2ccccc2)n1 + hydrogen sulfide (S) -> NCc1cccc(S)n1 + benzene (c1ccccc1)
Broken: C-C in NCc1cccc(-c2ccccc2)n1 477.1, S-H in hydrogen sulfide (S) 380.5
Formed: C-S in NCc1cccc(S)n1 352.5, C-H in benzene (c1ccccc1) 471.0
ΔH = 857.6 - 823.5 = 34.1 kJ/mol